## Effects of one substituent (computed, isolated molecules, 298.15 K, ±0.02 eV)

### Addition of methanol to the carbonyl group with CO

substituent: molecule | product | reaction enthalpy (eV)
cyclobutyl: Cc1ccc(C(=O)CC2CCC2)cc1 | COC(O)(CC1CCC1)c1ccc(C)cc1 | -0.301
H: CC(=O)c1ccc(C)cc1 | COC(C)(O)c1ccc(C)cc1 | -0.289
methylsulfinyl: Cc1ccc(C(=O)CS(C)=O)cc1 | COC(O)(CS(C)=O)c1ccc(C)cc1 | -0.493
chloro: Cc1ccc(C(=O)CCl)cc1 | COC(O)(CCl)c1ccc(C)cc1 | -0.474
4-pyridyl: Cc1ccc(C(=O)Cc2ccncc2)cc1 | COC(O)(Cc1ccncc1)c1ccc(C)cc1 | -0.387

### Bond dissociation enthalpy

substituent: molecule | product | bond dissociation enthalpy (eV)
mercapto: COC(C)CS | CO[C](C)CS + [H] | 4.057
aminomethyl: COC(C)CCN | CO[C](C)CCN + [H] | 4.080
ethyl: CCCC(C)OC | CCC[C](C)OC + [H] | 4.127
hydroxymethyl: COC(C)CCO | CO[C](C)CCO + [H] | 4.142
acetamido: COC(C)CNC(C)=O | CO[C](C)CNC(C)=O + [H] | 4.152

### Hydration of the carbonyl group with O

nitro: CC(C=O)[N+](=O)[O-] | CC(C(O)O)[N+](=O)[O-] | -0.508
4-nitrophenyl: CC(C=O)c1ccc([N+](=O)[O-])cc1 | CC(c1ccc([N+](=O)[O-])cc1)C(O)O | -0.358
fluoro: CC(F)C=O | CC(F)C(O)O | -0.411
methylsulfonyl: CC(C=O)S(C)(=O)=O | CC(C(O)O)S(C)(=O)=O | -0.494
aminomethyl: CC(C=O)CN | CC(CN)C(O)O | -0.352